Conformers, computed (gas phase, atoms numbered as in the SMILES, hydrogens last, ±0.1 kcal/mol)

CC(C)NNCOC(=O)c1nnsc1C=O

{"conformer": "1", "shape": "C1-C2-N4-N5 71°; C2-N4-N5-C6 -159°; N4-N5-C6-O7 -63°; N5-C6-O7-C8 175°; C6-O7-C8-O9 2°", "delta_e_kcal_per_mol": 0.00}
{"conformer": "2", "shape": "C1-C2-N4-N5 -179°; C2-N4-N5-C6 95°; N4-N5-C6-O7 -67°; N5-C6-O7-C8 175°; C6-O7-C8-O9 3°", "delta_e_kcal_per_mol": 0.67}
{"conformer": "3", "shape": "C1-C2-N4-N5 -70°; C2-N4-N5-C6 156°; N4-N5-C6-O7 64°; N5-C6-O7-C8 -175°; C6-O7-C8-O9 -2°", "delta_e_kcal_per_mol": 1.09}
{"conformer": "4", "shape": "C1-C2-N4-N5 -70°; C2-N4-N5-C6 150°; N4-N5-C6-O7 61°; N5-C6-O7-C8 180°; C6-O7-C8-O9 -6°", "delta_e_kcal_per_mol": 2.36}

CC(=O)Cc1cc(CCO)on1

{"conformer": "1", "shape": "C1-C2-C4-C5 -81°; C2-C4-C5-C6 -65°; C6-C7-C8-C9 -122°; C7-C8-C9-O10 -72°; C8-C9-O10-H23 58°", "delta_e_kcal_per_mol": 0.00}
{"conformer": "2", "shape": "C1-C2-C4-C5 -83°; C2-C4-C5-C6 -66°; C6-C7-C8-C9 119°; C7-C8-C9-O10 72°; C8-C9-O10-H23 -56°", "delta_e_kcal_per_mol": 0.02}
{"conformer": "3", "shape": "C1-C2-C4-C5 -84°; C2-C4-C5-C6 -72°; C6-C7-C8-C9 91°; C7-C8-C9-O10 -65°; C8-C9-O10-H23 64°", "delta_e_kcal_per_mol": 0.19}
{"conformer": "4", "shape": "C1-C2-C4-C5 -78°; C2-C4-C5-C6 -64°; C6-C7-C8-C9 -116°; C7-C8-C9-O10 180°; C8-C9-O10-H23 177°", "delta_e_kcal_per_mol": 0.98}

COC(=O)[C@]12C[C@H](O)CO[C@H]1O2

{"conformer": "1", "shape": "C1-O2-C3-O4 -1°; O2-C3-C5-C6 -171°; C6-C7-O8-H19 -86°; hydrogen bond O8-H···O10 2.26 Å", "delta_e_kcal_per_mol": 0.00}
{"conformer": "2", "shape": "C1-O2-C3-O4 -1°; O2-C3-C5-C6 11°; C6-C7-O8-H19 -88°; hydrogen bond O8-H···O10 2.24 Å", "delta_e_kcal_per_mol": 0.53}
{"conformer": "3", "shape": "C1-O2-C3-O4 0°; O2-C3-C5-C6 -168°; C6-C7-O8-H19 -49°", "delta_e_kcal_per_mol": 2.30}

COC(=O)[C@]12C[C@@H](O)CO[C@H]1O2

{"conformer": "1", "shape": "C1-O2-C3-O4 -1°; O2-C3-C5-C6 -170°; C6-C7-O8-H19 54°; hydrogen bond O8-H···O12 2.09 Å", "delta_e_kcal_per_mol": 0.00}
{"conformer": "2", "shape": "C1-O2-C3-O4 1°; O2-C3-C5-C6 -80°; C6-C7-O8-H19 55°; hydrogen bond O8-H···O12 2.08 Å", "delta_e_kcal_per_mol": 2.43}
{"conformer": "3", "shape": "C1-O2-C3-O4 0°; O2-C3-C5-C6 13°; C6-C7-O8-H19 -170°", "delta_e_kcal_per_mol": 2.59}

COC(=O)c1ccc(O)c(NCC[C@H]2CN[C@H](OC)C2)n1

{"conformer": "1", "shape": "C1-O2-C3-O4 -1°; O2-C3-C5-C6 -172°; C7-C8-O9-H27 156°; C8-C10-N11-C12 -180°; C10-N11-C12-C13 -79°", "delta_e_kcal_per_mol": 0.00}
{"conformer": "2", "shape": "C1-O2-C3-O4 0°; O2-C3-C5-C6 -177°; C7-C8-O9-H27 156°; C8-C10-N11-C12 180°; C10-N11-C12-C13 -180°", "delta_e_kcal_per_mol": 0.71}
{"conformer": "3", "shape": "C1-O2-C3-O4 0°; O2-C3-C5-C6 5°; C7-C8-O9-H27 157°; C8-C10-N11-C12 178°; C10-N11-C12-C13 -80°", "delta_e_kcal_per_mol": 1.69}
{"conformer": "4", "shape": "C1-O2-C3-O4 0°; O2-C3-C5-C6 -4°; C7-C8-O9-H27 -157°; C8-C10-N11-C12 -179°; C10-N11-C12-C13 79°", "delta_e_kcal_per_mol": 2.22}
{"conformer": "5", "shape": "C1-O2-C3-O4 0°; O2-C3-C5-C6 2°; C7-C8-O9-H27 157°; C8-C10-N11-C12 178°; C10-N11-C12-C13 -179°", "delta_e_kcal_per_mol": 2.78}

NC[C@H]1C[C@@H](C2CC2)C(=O)O1

{"conformer": "1", "shape": "H12-N1-C2-C3 174°; N1-C2-C3-C4 -58°; C4-C5-C6-C7 -88°", "delta_e_kcal_per_mol": 0.00}
{"conformer": "2", "shape": "H12-N1-C2-C3 174°; N1-C2-C3-C4 -58°; C4-C5-C6-C7 40°", "delta_e_kcal_per_mol": 0.08}
{"conformer": "3", "shape": "H12-N1-C2-C3 -179°; N1-C2-C3-C4 179°; C4-C5-C6-C7 -86°", "delta_e_kcal_per_mol": 0.29}
{"conformer": "4", "shape": "H12-N1-C2-C3 -69°; N1-C2-C3-C4 -58°; C4-C5-C6-C7 159°", "delta_e_kcal_per_mol": 0.35}
{"conformer": "5", "shape": "H12-N1-C2-C3 -63°; N1-C2-C3-C4 -177°; C4-C5-C6-C7 -87°", "delta_e_kcal_per_mol": 0.57}